Enthalpies of isomers, computed (isolated molecules, 298.15 K)

C10H12FNO (±0.6 kcal/mol)

isomer	relative enthalpy (kcal/mol)
C/N=C(/COC)c1ccc(F)cc1	24.2
Nc1ccc(C[C@H](C=O)CF)cc1	0.0

C17H16 (±0.3 kcal/mol)

isomer	relative enthalpy (kcal/mol)
Cc1ccc(/C=C\C=C/c2ccccc2)cc1	4.3
Cc1ccc(/C=C\C=C\c2ccccc2)cc1	2.2
Cc1ccc(/C=C/C=C\c2ccccc2)cc1	2.2
Cc1ccc(/C=C/C=C/c2ccccc2)cc1	0.0

C13H24N2O4S (±0.3 kcal/mol)

isomer	relative enthalpy (kcal/mol)
O=S(=O)(N[C@H]1CO[C@H]2CCN[C@@H]2C1)[C@@H]1CC[C@@H](CO)C1	5.9
O=S(=O)(N[C@H]1CO[C@H]2CCN[C@H]2C1)[C@H]1CC[C@H](CO)C1	5.2
O=S(=O)(N[C@H]1CO[C@H]2CCN[C@@H]2C1)[C@@H]1CC[C@H](CO)C1	2.9
O=S(=O)(N[C@H]1CO[C@H]2CCN[C@H]2C1)[C@H]1CC[C@@H](CO)C1	0.0